# Computed proton affinities (gas phase, 298.15 K, from a machine-learned potential, ±2 kJ/mol)

## O=C(O)C1CC(Cl)CCC1=O

ion formed: atom, proton affinity (kJ/mol)
O=C1CCC(Cl)CC1C(O)=[OH+]: O, 850.7
O=C(O)C1CC(Cl)CCC1=[OH+]: O, 847.3

## CS(=O)(=O)CNC(=O)CS(C)(=O)=O

CS(=O)(=O)CC(=O)NCS(C)(=O)=[OH+]: O, 854.1
CS(=O)(=O)CNC(=[OH+])CS(C)(=O)=O: O, 853.3
CS(=O)(=O)CNC(=O)CS(C)(=O)=[OH+]: O, 851.0

## CS(=O)(=O)[SiH2]OCc1ccc(N)cc1

CS(=O)(=O)[SiH2]OCc1ccc([NH3+])cc1: N, 897.4
CS(=O)(=[OH+])[SiH2]OCc1ccc(N)cc1: O, 892.3